Enthalpies of isomers, computed (isolated molecules, 298.15 K):

C11H8N2O (±0.6 kcal/mol):

| isomer | relative enthalpy (kcal/mol) |
| --- | --- |
| C#CCc1cc(-c2ccncc2)on1 | 69.4 |
| CC#Cc1cc(-c2ccncc2)on1 | 65.7 |
| N#Cc1cc(Cc2ccccc2)on1 | 35.5 |
| O=C(c1ccccc1)c1ccnnc1 | 25.0 |
| O=Cc1ccc(-c2ccccc2)nn1 | 22.9 |
| N#Cc1nc(Cc2ccccc2)co1 | 15.0 |
| N#Cc1coc(Cc2ccccc2)n1 | 10.1 |
| O=Cc1ncc(-c2ccccc2)cn1 | 6.1 |
| O=Cc1cnc(-c2ccccc2)cn1 | 5.7 |
| O=C(c1ccccc1)c1ncccn1 | 5.1 |
| O=Cc1cnc(-c2ccccc2)nc1 | 0.7 |
| O=Cc1ccnc(-c2ccccc2)n1 | 0.0 |

C9H13NO (±0.2 kcal/mol):

| isomer | relative enthalpy (kcal/mol) |
| --- | --- |
| C#CC/C=C\[C@H](CN)OC=C | 1.0 |
| C#CC/C=C/[C@H](CN)OC=C | 0.0 |

C7H8S (±0.4 kcal/mol):

| isomer | relative enthalpy (kcal/mol) |
| --- | --- |
| CC#CC=C=CSC | 70.0 |
| CC#CC=C=CCS | 69.8 |
| CC#CC#CCSC | 68.6 |
| S[C@H]1[C@@H]2C=CC=C[C@H]12 | 30.0 |
| C/C=C/c1cccs1 | 7.4 |
| c1cc2c(s1)CCC2 | 0.0 |

C13H10ClNOS (±0.3 kcal/mol):

| isomer | relative enthalpy (kcal/mol) |
| --- | --- |
| CC(=O)c1cccc(/C=C\c2ccsn2)c1Cl | 2.3 |
| CC(=O)c1cccc(/C=C/c2ccsn2)c1Cl | 0.0 |

C11H17N3O2 (±0.7 kcal/mol):

| isomer | relative enthalpy (kcal/mol) |
| --- | --- |
| c1nocc1OCN1CNC[C@H]2CCC[C@@H]21 | 15.6 |
| CC(C)(C[N+](=O)[O-])c1cc(N)cc(CN)c1 | 11.1 |
| Oc1n[nH]nc1CO[C@H]1CC[C@@H]2CC[C@@H]2C1 | 0.0 |

C6H12FN (±0.18 kcal/mol):

| isomer | relative enthalpy (kcal/mol) |
| --- | --- |
| CCC/C(CF)=N/C | 0.7 |
| CCC/C(CF)=N\C | 0.0 |